## Enthalpies of isomers of C11H24N4, calculated (gas phase, 298.15 K, machine-learned potential, ±0.7 kcal/mol)

| isomer | relative enthalpy (kcal/mol) |
| --- | --- |
| CN[C@@H]1C[C@@H]2CCCCNC[C@H]2NCN1 | 0.0 |
| CN(C)[C@@]12CNCC[C@@H]1CCC[C@H]2NN | 12.3 |